A relaxed molecule, computed positions (Å). Atoms in the order of the SMILES, hydrogens last

C/C(=C/c1ccc(Cl)cc1)c1ccncc1

atom x y z
C1 1.412 2.698 1.056
C2 0.810 1.442 0.493
C3 1.247 0.929 -0.670
C4 0.736 -0.247 -1.393
C5 -0.626 -0.557 -1.468
C6 -1.069 -1.671 -2.167
C7 -0.144 -2.485 -2.806
Cl8 -0.691 -3.877 -3.679
C9 1.212 -2.192 -2.769
C10 1.639 -1.071 -2.070
C11 -0.243 0.808 1.322
C12 -1.334 1.534 1.797
C13 -2.283 0.898 2.587
N14 -2.215 -0.387 2.944
C15 -1.159 -1.074 2.500
C16 -0.162 -0.532 1.700
H17 0.659 3.482 1.152
H18 2.210 3.069 0.415
H19 1.814 2.519 2.054
H20 2.084 1.431 -1.145
H21 -1.350 0.082 -0.982
H22 -2.122 -1.903 -2.224
H23 1.916 -2.829 -3.281
H24 2.696 -0.835 -2.042
H25 -1.458 2.579 1.547
H26 -3.141 1.447 2.954
H27 -1.107 -2.112 2.802
H28 0.666 -1.144 1.373